# Calculated bond dissociation enthalpy by substituent (gas phase, 298.15 K, from a machine-learned potential, ±2 kJ/mol)

| substituent | molecule | product | bond dissociation enthalpy (kJ/mol) |
| --- | --- | --- | --- |
| mercapto | CN(CS(C)(=O)=O)C(=O)CS | [CH3] + CS(=O)(=O)C[N]C(=O)CS | 377.7 |
| carbamoyl | CN(CS(C)(=O)=O)C(=O)CC(N)=O | [CH3] + CS(=O)(=O)C[N]C(=O)CC(N)=O | 391.2 |
| carboxy | CN(CS(C)(=O)=O)C(=O)CC(=O)O | [CH3] + CS(=O)(=O)C[N]C(=O)CC(=O)O | 387.1 |
| ethyl | CCCC(=O)N(C)CS(C)(=O)=O | CCCC(=O)[N]CS(C)(=O)=O + [CH3] | 380.0 |
| tert-butyl | CN(CS(C)(=O)=O)C(=O)CC(C)(C)C | [CH3] + CC(C)(C)CC(=O)[N]CS(C)(=O)=O | 382.4 |
| cyano | CN(CS(C)(=O)=O)C(=O)CC#N | [CH3] + CS(=O)(=O)C[N]C(=O)CC#N | 375.6 |
| cyclopropyl | CN(CS(C)(=O)=O)C(=O)CC1CC1 | [CH3] + CS(=O)(=O)C[N]C(=O)CC1CC1 | 381.6 |
| methoxy | COCC(=O)N(C)CS(C)(=O)=O | COCC(=O)[N]CS(C)(=O)=O + [CH3] | 392.3 |
| isopropyl | CC(C)CC(=O)N(C)CS(C)(=O)=O | CC(C)CC(=O)[N]CS(C)(=O)=O + [CH3] | 385.7 |
| acetyl | CC(=O)CC(=O)N(C)CS(C)(=O)=O | CC(=O)CC(=O)[N]CS(C)(=O)=O + [CH3] | 388.8 |
| ethynyl | C#CCC(=O)N(C)CS(C)(=O)=O | C#CCC(=O)[N]CS(C)(=O)=O + [CH3] | 388.9 |
| hydroxy | CN(CS(C)(=O)=O)C(=O)CO | [CH3] + CS(=O)(=O)C[N]C(=O)CO | 392.5 |
| acetoxy | CC(=O)OCC(=O)N(C)CS(C)(=O)=O | CC(=O)OCC(=O)[N]CS(C)(=O)=O + [CH3] | 387.3 |
| phenyl | CN(CS(C)(=O)=O)C(=O)Cc1ccccc1 | [CH3] + CS(=O)(=O)C[N]C(=O)Cc1ccccc1 | 383.2 |
| bromo | CN(CS(C)(=O)=O)C(=O)CBr | [CH3] + CS(=O)(=O)C[N]C(=O)CBr | 390.7 |
| chloro | CN(CS(C)(=O)=O)C(=O)CCl | [CH3] + CS(=O)(=O)C[N]C(=O)CCl | 382.6 |
| vinyl | C=CCC(=O)N(C)CS(C)(=O)=O | C=CCC(=O)[N]CS(C)(=O)=O + [CH3] | 385.6 |
| aminomethyl | CN(CS(C)(=O)=O)C(=O)CCN | [CH3] + CS(=O)(=O)C[N]C(=O)CCN | 387.5 |
| formyl | CN(CS(C)(=O)=O)C(=O)CC=O | [CH3] + CS(=O)(=O)C[N]C(=O)CC=O | 388.9 |
| nitro | CN(CS(C)(=O)=O)C(=O)C[N+](=O)[O-] | [CH3] + CS(=O)(=O)C[N]C(=O)C[N+](=O)[O-] | 394.6 |

| substituent | molecule | product | bond dissociation enthalpy (kJ/mol) |
| --- | --- | --- | --- |
| chloro | CN(C)CNC(=O)OCCl | CN(C)CNC([O])=O + [CH2]Cl | 362.0 |
| ethynyl | C#CCOC(=O)NCN(C)C | C#C[CH2] + CN(C)CNC([O])=O | 311.6 |
| methylthio | CSCOC(=O)NCN(C)C | [CH2]SC + CN(C)CNC([O])=O | 340.8 |
| hydroxymethyl | CN(C)CNC(=O)OCCO | CN(C)CNC([O])=O + [CH2]CO | 383.5 |
| ethyl | CCCOC(=O)NCN(C)C | [CH2]CC + CN(C)CNC([O])=O | 374.9 |
| fluoro | CN(C)CNC(=O)OCF | CN(C)CNC([O])=O + [CH2]F | 396.2 |
| dimethylamino | CN(C)CNC(=O)OCN(C)C | CN(C)CNC([O])=O + [CH2]N(C)C | 356.8 |
| amino | CN(C)CNC(=O)OCN | CN(C)CNC([O])=O + [CH2]N | 363.8 |
| phenyl | CN(C)CNC(=O)OCc1ccccc1 | CN(C)CNC([O])=O + [CH2]c1ccccc1 | 321.7 |
| methoxycarbonyl | COC(=O)COC(=O)NCN(C)C | [CH2]C(=O)OC + CN(C)CNC([O])=O | 348.1 |
| trifluoromethyl | CN(C)CNC(=O)OCC(F)(F)F | CN(C)CNC([O])=O + [CH2]C(F)(F)F | 369.6 |
| aminomethyl | CN(C)CNC(=O)OCCN | CN(C)CNC([O])=O + [CH2]CN | 377.4 |
| acetyl | CC(=O)COC(=O)NCN(C)C | [CH2]C(C)=O + CN(C)CNC([O])=O | 344.9 |
| tert-butyl | CN(C)CNC(=O)OCC(C)(C)C | CN(C)CNC([O])=O + [CH2]C(C)(C)C | 376.3 |
| vinyl | C=CCOC(=O)NCN(C)C | [CH2]C=C + CN(C)CNC([O])=O | 307.9 |
| cyclopropyl | CN(C)CNC(=O)OCC1CC1 | CN(C)CNC([O])=O + [CH2]C1CC1 | 362.1 |
| methylsulfonyl | CN(C)CNC(=O)OCS(C)(=O)=O | CN(C)CNC([O])=O + [CH2]S(C)(=O)=O | 371.1 |
| hydroxy | CN(C)CNC(=O)OCO | CN(C)CNC([O])=O + [CH2]O | 390.2 |
| carbamoyl | CN(C)CNC(=O)OCC(N)=O | CN(C)CNC([O])=O + [CH2]C(N)=O | 357.3 |
| acetamido | CC(=O)NCOC(=O)NCN(C)C | [CH2]NC(C)=O + CN(C)CNC([O])=O | 365.1 |